## Computed reaction enthalpies from bond strengths (isolated molecules, 298.15 K, bond dissociation enthalpies in kcal/mol, ±0.5 kcal/mol)

CSCC(O)CCN + chlorine, ClCl → NCl + CSCC(O)CCCl: ΔH -2.2 kcal/mol
  broken: N-C in CSCC(O)CCN 87.0, Cl-Cl in chlorine, ClCl 57.8
  formed: N-Cl in NCl 61.3, C-Cl in CSCC(O)CCCl 85.7